Calculated geometry and vibrations (gas phase, Å, at the energy minimum):

N#C[C@@](N)(CF)CC=O, C5H7FN2O

16
C5H7FN2O
H -1.396 0.714 1.649
H -2.062 -0.270 -0.960
H 0.507 1.688 0.541
C -1.061 -0.290 1.394
H 1.540 0.352 1.038
C 0.878 0.704 0.242
H -0.434 -0.703 2.183
C 0.183 -1.601 -0.241
H 2.617 1.510 -0.857
H -0.783 0.252 -1.844
N 0.574 -2.666 -0.462
N -1.221 0.294 -0.933
O 1.436 0.447 -2.082
C 1.710 0.898 -0.998
C -0.314 -0.236 0.068
F -2.175 -1.093 1.262

Harmonic vibrations (cm^-1): 93, 110, 136, 145, 188, 204, 270, 326, 396, 405, 434, 553, 582, 699, 742, 803, 911, 916, 977, 1014, 1045, 1100, 1166, 1249, 1259, 1303, 1330, 1400, 1422, 1429, 1444, 1503, 1658, 1786, 2280, 2954, 3036, 3068, 3083, 3134, 3512, 3598
Zero-point energy: 321 kJ/mol
Entropy at 298.15 K (vibrations below 60 cm^-1 counted as 60): 395.8 J/(mol K)
Rotational constants (GHz): 2.565, 1.221, 1.042

N#CC(N)(CF)CF, C4H6F2N2

14
C4H6F2N2
F 0.221 1.389 1.806
H -1.762 -0.786 0.510
H 0.106 -1.529 -1.461
C 0.120 0.002 -0.128
C -1.401 0.020 -0.128
H 1.708 0.121 1.331
C 0.620 0.169 1.303
H 1.562 -1.297 -0.765
H 0.198 -0.623 1.918
N 1.070 1.952 -1.628
C 0.629 1.115 -0.963
F -1.855 -0.213 -1.412
H -1.781 0.982 0.206
N 0.566 -1.302 -0.588

Harmonic vibrations (cm^-1): 100, 109, 144, 180, 247, 266, 302, 381, 421, 459, 592, 667, 718, 893, 919, 989, 1073, 1090, 1111, 1193, 1228, 1275, 1297, 1366, 1412, 1433, 1509, 1517, 1668, 2283, 3072, 3079, 3136, 3153, 3511, 3594
Zero-point energy: 277 kJ/mol
Entropy at 298.15 K (vibrations below 60 cm^-1 counted as 60): 376.0 J/(mol K)
Rotational constants (GHz): 2.301, 1.729, 1.456

N#C[C@@](N)(CF)Cc1ccccc1, C10H11FN2

24
C10H11FN2
C -1.236 -0.969 -1.046
C 1.681 0.217 0.197
H 3.138 -0.393 1.679
C 3.063 -0.271 0.599
H 0.762 0.727 -1.549
H 3.266 -1.209 0.085
H -4.337 0.399 -0.975
H 0.969 -1.787 0.154
C -3.337 0.143 -0.653
H -1.215 0.615 1.946
C 0.651 -0.851 0.614
H 2.365 1.060 -1.521
H 0.693 -0.969 1.698
N 1.156 2.463 1.485
C -2.521 -0.639 -1.463
H -0.603 -1.579 -1.676
H -2.884 -0.994 -2.417
F 4.015 0.650 0.202
C -2.864 0.590 0.575
N 1.665 0.384 -1.245
C -0.752 -0.521 0.184
H -3.493 1.196 1.212
C 1.395 1.479 0.925
C -1.579 0.260 0.991

Harmonic vibrations (cm^-1): 41, 72, 77, 118, 161, 168, 223, 262, 298, 327, 371, 408, 414, 435, 493, 578, 581, 628, 680, 714, 718, 780, 831, 862, 883, 923, 945, 961, 992, 1009, 1017, 1022, 1052, 1090, 1097, 1136, 1175, 1203, 1229, 1240, 1247, 1295, 1315, 1343, 1370, 1381, 1425, 1480, 1490, 1503, 1534, 1633, 1654, 1657, 2277, 3051, 3070, 3106, 3138, 3177, 3181, 3190, 3199, 3210, 3502, 3589
Zero-point energy: 510 kJ/mol
Entropy at 298.15 K (vibrations below 60 cm^-1 counted as 60): 453.5 J/(mol K)
Rotational constants (GHz): 1.757, 0.475, 0.422